## Geometry and vibrations of CC(C)C[C@@H](F)Cl, C5H10ClF, calculated (isolated molecules, Å, at the energy minimum)

17
CC(C)C[C@@H](F)Cl
H 1.9169 -0.5388 -1.5477
C -1.4039 -0.4191 -0.5721
Cl -0.0521 2.7150 1.2059
H 0.0724 1.0532 -1.0491
H 0.6711 -0.8748 1.2256
C -0.0459 1.0219 1.7539
C 0.0459 0.0510 -0.6160
H -1.4806 -1.3814 -0.0612
F 0.5952 0.9719 2.9612
H 1.7011 0.4613 0.7158
C 0.6656 0.1231 0.7769
H 0.8804 -1.8891 -1.0845
H 0.4820 -0.9196 -2.5018
H -2.0509 0.2918 -0.0589
C 0.8823 -0.8756 -1.4896
H -1.0849 0.7552 1.9223
H -1.7944 -0.5460 -1.5809

Harmonic vibrations (cm^-1): 48, 113, 158, 234, 250, 298, 332, 392, 414, 468, 498, 703, 845, 910, 934, 976, 986, 1052, 1093, 1156, 1169, 1206, 1254, 1306, 1334, 1368, 1384, 1410, 1416, 1426, 1481, 1496, 1503, 1513, 1520, 3028, 3029, 3031, 3051, 3089, 3101, 3108, 3114, 3117, 3132
Zero-point energy: 90.7 kcal/mol
Entropy at 298.15 K (vibrations below 60 cm^-1 counted as 60): 378.2 J/(mol K)
Rotational constants (GHz): 3.201, 1.199, 1.076